Calculated positions (Å) and forces (eV/Å, ±0.009), distorted molecules. Atoms in the order of the SMILES, hydrogens last

O=C(O)N(F)CCl:

Energy above the relaxed shape: 1.027 eV

atom	x (Å)	y (Å)	z (Å)	Fx (eV/Å)	Fy (eV/Å)	Fz (eV/Å)
O1	-0.959	0.414	1.472	-0.004	-0.010	0.019
C2	-0.565	0.797	0.405	-0.012	-0.002	0.052
O3	-0.453	2.061	0.012	-0.006	0.021	-0.001
N4	-0.253	-0.105	-0.621	0.202	-0.259	-0.283
F5	0.493	0.485	-1.636	-0.034	0.034	0.024
C6	0.350	-1.340	-0.242	0.542	-2.258	-3.250
Cl7	1.981	-1.152	0.468	-0.179	-0.051	-0.155
H8	-0.752	2.596	0.757	0.006	-0.024	-0.017
H9	-0.289	-1.790	0.507	0.013	-0.161	-0.167
H10	0.475	-2.150	-1.385	-0.527	2.709	3.777

CC/C=N/OC(=O)COc1ccccc1:

Energy above the relaxed shape: 0.539 eV

atom	x (Å)	y (Å)	z (Å)	Fx (eV/Å)	Fy (eV/Å)	Fz (eV/Å)
C1	3.486	-0.393	2.889	-1.124	0.754	-0.622
C2	2.111	-0.987	3.121	-0.584	0.551	-1.723
C3	1.009	-0.337	2.277	1.548	-0.253	0.799
N4	1.268	0.639	1.512	0.440	-0.194	0.234
O5	0.064	1.046	0.889	0.122	-0.279	0.465
C6	0.289	2.065	0.073	-1.647	0.727	-1.693
O7	1.302	2.625	-0.192	0.837	0.152	0.318
C8	-1.035	2.487	-0.628	0.992	-1.361	-0.827
O9	-2.049	1.502	-0.616	0.116	0.710	0.370
C10	-1.857	0.409	-1.383	0.067	-0.799	-0.676
C11	-0.717	0.202	-2.183	-1.600	-1.944	-1.074
C12	-0.705	-0.967	-3.031	1.047	2.223	2.009
C13	-1.680	-1.906	-2.945	-0.839	-1.809	-1.695
C14	-2.820	-1.714	-2.201	0.702	3.661	2.462
C15	-2.916	-0.530	-1.364	0.978	-1.260	-1.356
H16	3.759	-0.512	1.844	0.193	0.051	0.025
H17	4.176	-0.868	3.519	1.088	-0.654	0.715
H18	3.475	0.674	3.124	0.058	-0.133	-0.122
H19	2.087	-2.046	2.885	0.077	-0.242	-0.057
H20	1.810	-0.907	4.133	-0.302	0.133	1.126
H21	0.024	-0.704	2.377	-1.097	-0.401	0.036
H22	-1.422	3.305	-0.099	-0.581	1.179	0.713
H23	-0.766	2.813	-1.659	-0.195	-0.280	0.701
H24	0.082	0.886	-2.298	0.526	0.604	0.200
H25	0.188	-1.102	-3.602	0.197	-0.228	-0.481
H26	-1.649	-2.795	-3.603	0.170	0.566	0.513
H27	-3.613	-2.376	-2.143	-1.227	-1.364	-0.156
H28	-3.760	-0.329	-0.713	0.039	-0.107	-0.204

O=C(O)C[C@H]1C=CC1:

Energy above the relaxed shape: 3.629 eV

atom	x (Å)	y (Å)	z (Å)	Fx (eV/Å)	Fy (eV/Å)	Fz (eV/Å)
O1	0.393	-2.308	0.940	-1.198	-1.031	4.987
C2	0.503	-1.995	-0.160	0.698	3.122	-4.053
O3	1.140	-2.727	-1.041	0.920	-2.115	-1.999
C4	0.092	-0.656	-0.848	-9.372	-4.062	7.038
C5	-0.647	0.320	0.282	1.066	-5.217	2.156
C6	0.378	1.044	1.307	3.328	-18.764	5.355
C7	0.116	2.097	0.903	-4.280	16.182	-6.644
C8	-0.994	1.647	-0.169	0.867	4.391	-2.005
H9	1.306	-3.645	-0.725	-0.157	1.114	0.107
H10	-0.681	-0.911	-1.598	0.173	-0.039	0.393
H11	0.750	-0.231	-1.325	7.335	4.411	-4.421
H12	-1.502	-0.272	0.868	1.854	1.000	-1.490
H13	1.046	0.397	2.059	-1.335	2.209	-1.578
H14	0.481	3.113	1.120	-0.200	-0.423	0.006
H15	-1.996	2.109	-0.049	0.504	-0.715	0.270
H16	-0.730	1.823	-1.291	-0.200	-0.064	1.878

CC(C)(C)CC#Cc1ccc(Cl)cc1:

Energy above the relaxed shape: 2.648 eV

atom	x (Å)	y (Å)	z (Å)	Fx (eV/Å)	Fy (eV/Å)	Fz (eV/Å)
C1	0.799	1.074	-3.882	-2.218	2.667	-0.797
C2	0.525	0.472	-2.595	0.947	-4.028	2.169
C3	1.850	-0.228	-2.201	0.785	0.361	3.716
C4	-0.581	-0.657	-2.642	4.932	-0.916	-0.235
C5	0.116	1.458	-1.553	-1.787	-1.971	2.029
C6	-0.003	0.891	-0.120	0.059	1.632	-4.663
C7	-0.314	0.464	0.941	0.384	0.557	-0.973
C8	-0.511	-0.032	2.169	-1.749	-0.767	5.954
C9	-0.427	-1.378	2.472	-0.112	-4.437	2.241
C10	-0.694	-2.037	3.775	-0.241	8.706	-1.667
C11	-1.021	-0.985	4.818	0.667	-7.561	-0.592
Cl12	-1.340	-1.738	6.344	-0.072	0.178	0.734
C13	-1.114	0.303	4.653	0.641	2.188	-4.516
C14	-0.905	0.745	3.297	0.307	2.906	-0.094
H15	1.032	0.398	-4.639	0.348	-1.267	-1.156
H16	-0.130	1.612	-4.157	0.352	-0.102	-0.494
H17	1.557	1.834	-3.852	0.559	0.274	0.218
H18	1.731	-0.784	-1.169	0.084	1.072	-1.749
H19	2.654	0.581	-1.967	-1.078	-1.446	-0.725
H20	2.227	-1.020	-2.847	-0.123	0.458	-0.501
H21	-0.169	-1.392	-3.361	-0.763	0.232	0.093
H22	-0.714	-1.180	-1.713	0.019	0.142	0.538
H23	-1.411	-0.204	-2.946	-3.768	1.338	-1.436
H24	-0.829	1.902	-1.868	-0.165	0.022	0.318
H25	0.799	2.202	-1.483	2.196	2.550	0.057
H26	-0.149	-2.110	1.724	0.080	0.275	-0.422
H27	-0.558	-3.026	3.987	0.158	-2.209	0.432
H28	-1.288	0.993	5.403	-0.469	1.069	1.303
H29	-0.970	1.885	3.132	0.031	-1.921	0.220